Tautomeric equilibria, computed (isolated molecules, 298.15 K, ±0.016 to 0.04 eV)

tautomer A: tautomer B, ΔH (A to B) (eV), ΔG (A to B) (eV)
CCN1CCC(NC(=O)c2cccc3c2CCCCS3)C1: CCN1CCC(N=C(O)c2cccc3c2CCCCS3)C1, 0.402, 0.440
CCCC(=O)NCCl: CCCC(O)=NCCl, 0.571, 0.584
CCCC(=O)NCCl: CCC=C(O)NCCl, 0.992, 0.988
Fc1nonc1NCNC1CCSC1: Fc1no[nH]c1=NCNC1CCSC1, 0.849, 0.880